**Conformers (computed, isolated molecules, atoms numbered as in the SMILES, hydrogens last, ±0.1 kcal/mol)**

**CO[C@H]1CCCSCO1**

conformer	shape	ΔE (kcal/mol)
1	C1-O2-C3-C4 168°	0.00
2	C1-O2-C3-C4 177°	1.08
3	C1-O2-C3-C4 172°	2.66
4	C1-O2-C3-C4 -58°	3.28
5	C1-O2-C3-C4 172°	3.62

**CO[C@H]1CCCc2c1[nH]c(OCNO)c2[C@H](C)N**

conformer	shape	ΔE (kcal/mol)
1	C1-O2-C3-C4 71°; N9-C10-O11-C12 -66°; C10-O11-C12-N13 -63°; O11-C12-N13-O14 -61°; C12-N13-O14-H33 77°; hydrogen bond O14-H···N18 1.87 Å	0.00
2	C1-O2-C3-C4 70°; N9-C10-O11-C12 73°; C10-O11-C12-N13 46°; O11-C12-N13-O14 78°; C12-N13-O14-H33 -113°; hydrogen bond O14-H···N18 1.83 Å	0.15
3	C1-O2-C3-C4 -63°; N9-C10-O11-C12 -72°; C10-O11-C12-N13 107°; O11-C12-N13-O14 -64°; C12-N13-O14-H33 -125°; hydrogen bond N9-H···O14 2.12 Å	2.91
4	C1-O2-C3-C4 71°; N9-C10-O11-C12 -86°; C10-O11-C12-N13 109°; O11-C12-N13-O14 -61°; C12-N13-O14-H33 -122°; hydrogen bond N9-H···O14 2.26 Å	2.96
5	C1-O2-C3-C4 -61°; N9-C10-O11-C12 -92°; C10-O11-C12-N13 52°; O11-C12-N13-O14 53°; C12-N13-O14-H33 125°	3.31

**CO[C@H]1CCCc2c1[nH]c(OCNO)c2[C@@H](C)N**

conformer	shape	ΔE (kcal/mol)
1	C1-O2-C3-C4 -180°; N9-C10-O11-C12 -83°; C10-O11-C12-N13 -128°; O11-C12-N13-O14 65°; C12-N13-O14-H33 -56°; hydrogen bond O14-H···N18 1.85 Å	0.00
2	C1-O2-C3-C4 70°; N9-C10-O11-C12 69°; C10-O11-C12-N13 -112°; O11-C12-N13-O14 63°; C12-N13-O14-H33 125°; hydrogen bond N9-H···O14 2.20 Å	2.68
3	C1-O2-C3-C4 77°; N9-C10-O11-C12 -57°; C10-O11-C12-N13 77°; O11-C12-N13-O14 81°; C12-N13-O14-H33 -108°	3.46
4	C1-O2-C3-C4 70°; N9-C10-O11-C12 64°; C10-O11-C12-N13 -80°; O11-C12-N13-O14 -83°; C12-N13-O14-H33 110°	4.23
5	C1-O2-C3-C4 -61°; N9-C10-O11-C12 48°; C10-O11-C12-N13 -77°; O11-C12-N13-O14 -81°; C12-N13-O14-H33 111°	4.24

**CO[C@H]1CCCc2c1csc2F**

conformer	shape	ΔE (kcal/mol)
1	C1-O2-C3-C4 171°	0.00
2	C1-O2-C3-C4 74°	0.80
3	C1-O2-C3-C4 -59°	1.27
4	C1-O2-C3-C4 75°	1.31
5	C1-O2-C3-C4 -63°	2.61

**CO[C@H]1CCCc2ccnc(C)c21**

conformer	shape	ΔE (kcal/mol)
1	C1-O2-C3-C4 83°	0.00
2	C1-O2-C3-C4 76°	1.64
3	C1-O2-C3-C4 172°	1.77
4	C1-O2-C3-C4 -73°	2.17
5	C1-O2-C3-C4 81°	6.71

**CO[C@H]1CCCc2nc(N)ccc21**

conformer	shape	ΔE (kcal/mol)
1	C1-O2-C3-C4 71°; N8-C9-N10-H24 153°	0.00
2	C1-O2-C3-C4 -60°; N8-C9-N10-H24 -18°	0.48
3	C1-O2-C3-C4 -62°; N8-C9-N10-H24 -19°	1.42
4	C1-O2-C3-C4 175°; N8-C9-N10-H24 154°	2.03